Computed tautomeric equilibria (isolated molecules, 298.15 K, ±0.03 eV)

tautomer A: tautomer B | ΔH (A to B) (eV) | ΔG (A to B) (eV) | B at equilibrium (%)
- C=C(O)c1cc(F)no1: CC(=O)c1cc(F)no1 | -0.431 | -0.454 | >99
- O=NCC1CC(F)CN1: ON=CC1CC(F)CN1 | -0.671 | -0.638 | >99
- C=C(O)Oc1cnc(O)cn1: CC(=O)Oc1cnc(O)cn1 | -0.987 | -1.031 | >99
- C=C(O)Oc1c[nH]c(=O)cn1: CC(=O)Oc1cnc(O)cn1 | -1.227 | -1.263 | >99
- CC(=O)Oc1c[nH]c(=O)cn1: CC(=O)Oc1cnc(O)cn1 | -0.161 | -0.160 | >99
- COc1ccc2ccc(N=C(C)O)cc2n1: COc1ccc2ccc(NC(C)=O)cc2n1 | -0.418 | -0.442 | >99
- C=C(O)Nc1ccc2ccc(OC)nc2c1: COc1ccc2ccc(NC(C)=O)cc2n1 | -1.031 | -1.063 | >99
- C=C(O)N=c1ccc2ccc(OC)[nH]c-2c1: COc1ccc2ccc(NC(C)=O)cc2n1 | -2.131 | -2.164 | >99
- COc1ccc2ccc(=NC(C)=O)cc-2[nH]1: COc1ccc2ccc(NC(C)=O)cc2n1 | -1.363 | -1.367 | >99
- COc1ccc(C2=CC(=[N+]([O-])O)N=N2)cc1: COc1ccc(-c2cc([N+](=O)[O-])n[nH]2)cc1 | -1.012 | -1.031 | >99
- COc1ccc(-c2cc([N+](=O)[O-])[nH]n2)cc1: COc1ccc(-c2cc([N+](=O)[O-])n[nH]2)cc1 | 0.010 | 0.001 | 49
- COc1ccc(C2=CC([N+](=O)[O-])N=N2)cc1: COc1ccc(-c2cc([N+](=O)[O-])n[nH]2)cc1 | -1.231 | -1.223 | >99
- CS(=O)(=O)C1=C(O)CCC(C(F)(F)F)C1: CS(=O)(=O)C1CC(C(F)(F)F)CCC1=O | -0.092 | -0.108 | 99
- CS(=O)(=O)C1CC(C(F)(F)F)CC=C1O: CS(=O)(=O)C1CC(C(F)(F)F)CCC1=O | -0.313 | -0.324 | >99
- CP(C)C=C(S)OCB(O)O: CP(C)CC(=S)OCB(O)O | -0.565 | -0.511 | >99
- C=CN1CC(C(C)C)C=C1O: C=CN1CC(C(C)C)CC1=O | -1.186 | -1.172 | >99